**Conformers (computed, gas phase, atoms numbered as in the SMILES, hydrogens last, from a machine-learned potential, ±0.004 eV)**

**O=C[C@H]1NC(=O)[C@@H]1CF**

conformer	shape	ΔE (eV)
1	O1-C2-C3-N4 5°; C5-C7-C8-F9 -171°	0.000
2	O1-C2-C3-N4 151°; C5-C7-C8-F9 -52°	0.004
3	O1-C2-C3-N4 138°; C5-C7-C8-F9 -171°	0.040
4	O1-C2-C3-N4 148°; C5-C7-C8-F9 81°	0.109

**COC[C@H]1C[C@H]1/C=C/c1cccs1**

conformer	shape	ΔE (eV)
1	C1-O2-C3-C4 176°; O2-C3-C4-C5 -147°; C5-C6-C7-C8 -20°; C7-C8-C9-C10 175°	0.000
2	C1-O2-C3-C4 178°; O2-C3-C4-C5 -160°; C5-C6-C7-C8 117°; C7-C8-C9-C10 180°	0.034
3	C1-O2-C3-C4 180°; O2-C3-C4-C5 80°; C5-C6-C7-C8 -24°; C7-C8-C9-C10 177°	0.042
4	C1-O2-C3-C4 178°; O2-C3-C4-C5 -148°; C5-C6-C7-C8 -19°; C7-C8-C9-C10 -21°	0.044
5	C1-O2-C3-C4 177°; O2-C3-C4-C5 -159°; C5-C6-C7-C8 118°; C7-C8-C9-C10 7°	0.083

**C=CCC(O)(O)C(C)(C)C**

conformer	shape	ΔE (eV)
1	C1-C2-C3-C4 107°; C2-C3-C4-O5 63°; C3-C4-O5-H16 -167°; C3-C4-O6-H17 43°; C3-C4-C7-C8 66°	0.000
2	C1-C2-C3-C4 -134°; C2-C3-C4-O5 -176°; C3-C4-O5-H16 54°; C3-C4-O6-H17 -175°; C3-C4-C7-C8 52°	0.135

**CP(C)/C(=N/c1snc(C=O)c1F)c1nnon1**

conformer	shape	ΔE (eV)
1	C1-P2-C4-N5 124°; C4-N5-C6-S7 140°; N8-C9-C10-O11 179°; P2-C4-C14-N15 146°	0.000
2	C1-P2-C4-N5 -117°; C4-N5-C6-S7 139°; N8-C9-C10-O11 179°; P2-C4-C14-N15 136°	0.016
3	C1-P2-C4-N5 -128°; C4-N5-C6-S7 -140°; N8-C9-C10-O11 -179°; P2-C4-C14-N15 32°	0.022
4	C1-P2-C4-N5 12°; C4-N5-C6-S7 -132°; N8-C9-C10-O11 -179°; P2-C4-C14-N15 17°	0.046

**CP(C)/C(=N\c1snc(C=O)c1F)c1nnon1**

conformer	shape	ΔE (eV)
1	C1-P2-C4-N5 137°; C4-N5-C6-S7 -131°; N8-C9-C10-O11 180°; P2-C4-C14-N15 160°	0.000
2	C1-P2-C4-N5 117°; C4-N5-C6-S7 131°; N8-C9-C10-O11 -180°; P2-C4-C14-N15 44°	0.032
3	C1-P2-C4-N5 38°; C4-N5-C6-S7 -139°; N8-C9-C10-O11 177°; P2-C4-C14-N15 -35°	0.057
4	C1-P2-C4-N5 105°; C4-N5-C6-S7 -125°; N8-C9-C10-O11 -179°; P2-C4-C14-N15 43°	0.074
5	C1-P2-C4-N5 -141°; C4-N5-C6-S7 134°; N8-C9-C10-O11 -3°; P2-C4-C14-N15 -155°	0.147

**O=C(CCO[C@H]1CCSO1)O[C@@H]1CCc2cccnc2C1**

conformer	shape	ΔE (eV)
1	O1-C2-C3-C4 134°; C2-C3-C4-O5 -58°; C3-C4-O5-C6 -177°; C4-O5-C6-C7 -178°; O1-C2-O11-C12 -3°	0.000
2	O1-C2-C3-C4 -32°; C2-C3-C4-O5 -84°; C3-C4-O5-C6 73°; C4-O5-C6-C7 172°; O1-C2-O11-C12 7°	0.015
3	O1-C2-C3-C4 -58°; C2-C3-C4-O5 -64°; C3-C4-O5-C6 174°; C4-O5-C6-C7 180°; O1-C2-O11-C12 8°	0.025
4	O1-C2-C3-C4 -70°; C2-C3-C4-O5 -70°; C3-C4-O5-C6 152°; C4-O5-C6-C7 178°; O1-C2-O11-C12 3°	0.028
5	O1-C2-C3-C4 27°; C2-C3-C4-O5 61°; C3-C4-O5-C6 88°; C4-O5-C6-C7 177°; O1-C2-O11-C12 -1°	0.070